Calculated conformers (isolated molecules, atoms numbered as in the SMILES, hydrogens last, ±0.1 kcal/mol):

C=C(C)C1=C[C@@H]2CC[C@H]1C2:

{"conformer": "1", "shape": "C1-C2-C4-C5 171°", "energy_above_the_lowest_kcal_per_mol": 0.00}
{"conformer": "2", "shape": "C1-C2-C4-C5 -40°", "energy_above_the_lowest_kcal_per_mol": 3.05}

1-(2-furyl)naphthalene, c1coc(-c2cccc3ccccc23)c1:

{"conformer": "1", "shape": "O3-C4-C5-C6 33°", "energy_above_the_lowest_kcal_per_mol": 0.00}
{"conformer": "2", "shape": "O3-C4-C5-C6 134°", "energy_above_the_lowest_kcal_per_mol": 0.24}

CC(=O)Nc1ccc(-c2ccncc2)o1:

{"conformer": "1", "shape": "C1-C2-N4-C5 -179°; C2-N4-C5-C6 0°; C7-C8-C9-C10 -180°", "energy_above_the_lowest_kcal_per_mol": 0.00}
{"conformer": "2", "shape": "C1-C2-N4-C5 -6°; C2-N4-C5-C6 110°; C7-C8-C9-C10 180°", "energy_above_the_lowest_kcal_per_mol": 1.68}
{"conformer": "3", "shape": "C1-C2-N4-C5 0°; C2-N4-C5-C6 0°; C7-C8-C9-C10 180°", "energy_above_the_lowest_kcal_per_mol": 2.55}
{"conformer": "4", "shape": "C1-C2-N4-C5 1°; C2-N4-C5-C6 178°; C7-C8-C9-C10 -180°", "energy_above_the_lowest_kcal_per_mol": 3.39}
{"conformer": "5", "shape": "C1-C2-N4-C5 -178°; C2-N4-C5-C6 180°; C7-C8-C9-C10 -180°", "energy_above_the_lowest_kcal_per_mol": 4.84}

CC(=O)N[C@@H]1C[N@]1C(C)C:

{"conformer": "1", "shape": "C1-C2-N4-C5 172°; C2-N4-C5-C6 172°; C6-N7-C8-C9 81°", "energy_above_the_lowest_kcal_per_mol": 0.00}
{"conformer": "2", "shape": "C1-C2-N4-C5 173°; C2-N4-C5-C6 172°; C6-N7-C8-C9 82°", "energy_above_the_lowest_kcal_per_mol": 0.05}
{"conformer": "3", "shape": "C1-C2-N4-C5 4°; C2-N4-C5-C6 172°; C6-N7-C8-C9 -156°", "energy_above_the_lowest_kcal_per_mol": 0.99}
{"conformer": "4", "shape": "C1-C2-N4-C5 -172°; C2-N4-C5-C6 -59°; C6-N7-C8-C9 82°", "energy_above_the_lowest_kcal_per_mol": 1.37}
{"conformer": "5", "shape": "C1-C2-N4-C5 13°; C2-N4-C5-C6 -74°; C6-N7-C8-C9 -158°", "energy_above_the_lowest_kcal_per_mol": 2.42}